**Reaction enthalpies from bond strengths, calculated (gas phase, 298.15 K, bond dissociation enthalpies in kcal/mol, machine-learned potential, ±0.5 kcal/mol)**

CCCNS(=O)(=O)CC + C → CCS(C)(=O)=O + CCCN
Broken: S-N in CCCNS(=O)(=O)CC 74.8, C-H in C 104.7
Formed: S-C in CCS(C)(=O)=O 71.7, N-H in CCCN 99.4
ΔH = 179.5 - 171.1 = 8.4 kcal/mol